Computed tautomers (gas phase, 298.15 K, ±0.016 eV):

tautomer A	tautomer B	ΔH (A to B) (eV)	ΔG (A to B) (eV)
N=C(F)C(O)OCF	NC(F)C(=O)OCF	-0.589	-0.593
NC(F)=C(O)OCF	NC(F)C(=O)OCF	-1.198	-1.176